Bonds broken and formed (computed, gas phase, 298.15 K, bond dissociation enthalpies in kJ/mol, machine-learned potential, ±2 kJ/mol)

O=C=CCc1ccccc1 + ClCl -> Cl + O=C=CC(Cl)c1ccccc1; broken H-C in O=C=CCc1ccccc1 333, Cl-Cl in ClCl 242; formed H-Cl in Cl 431, C-Cl in O=C=CC(Cl)c1ccccc1 268; ΔH 575 - 699 = -124 kJ/mol